Computed geometry and vibrations of O=C(c1cn(C(=O)Nc2ccccc2)c(Br)n1)c1nnno1, C12H7BrN6O3 (isolated molecules, Å, at the energy minimum)

Frequencies (harmonic, cm-1): 11, 22, 31, 33, 39, 59, 93, 109, 154, 164, 186, 196, 215, 255, 263, 308, 331, 357, 412, 426, 469, 511, 535, 555, 578, 602, 624, 636, 654, 686, 702, 704, 734, 752, 767, 806, 834, 846, 876, 890, 895, 924, 976, 987, 1008, 1016, 1017, 1051, 1052, 1089, 1095, 1117, 1142, 1176, 1204, 1223, 1270, 1317, 1327, 1346, 1360, 1368, 1405, 1416, 1482, 1506, 1536, 1559, 1570, 1596, 1653, 1656, 1745, 1806, 3170, 3192, 3201, 3214, 3258, 3309, 3586
Zero-point energy: 5.222 eV
Entropy at 298.15 K (vibrations below 60 cm^-1 counted as 60): 593.9 J/(mol K)
Rotational constants (GHz): 0.403, 0.112, 0.088

29
O=C(c1cn(C(=O)Nc2ccccc2)c(Br)n1)c1nnno1
O 5.2107 0.7449 -1.9252
C 4.0443 0.5761 -2.1883
C 2.9816 0.5076 -1.1832
C 1.6325 0.3383 -1.3408
N 1.0953 0.3459 -0.0747
C -0.3381 0.1868 0.0805
O -1.0328 0.3381 -0.8918
N -0.7278 -0.1566 1.3206
C -2.0534 -0.3428 1.7745
C -3.1742 -0.2277 0.9558
C -4.4346 -0.4312 1.5099
C -4.5888 -0.7458 2.8535
C -3.4620 -0.8606 3.6611
C -2.1993 -0.6604 3.1256
C 2.1740 0.5347 0.7793
Br 2.0659 0.6993 2.6329
N 3.3012 0.6358 0.1583
C 3.6492 0.4268 -3.6322
N 2.4880 0.1393 -4.1337
N 2.7093 0.1172 -5.4932
N 3.9024 0.3712 -5.7697
O 4.5841 0.5882 -4.5537
H 1.0104 0.2100 -2.2058
H -0.0132 -0.2520 2.0233
H -3.0623 0.0137 -0.0868
H -5.3031 -0.3413 0.8734
H -5.5740 -0.9001 3.2680
H -3.5631 -1.1053 4.7085
H -1.3221 -0.7501 3.7541